Bond lengths and angles of O[C@@H]1c2cnnnc2C[C@@H]1F (calculated, isolated molecules, atoms numbered as in the SMILES, hydrogens last):

bond: length (Å)
O1-C2: 1.398
C2-C3: 1.508
C3:C4: 1.372
C4:N5: 1.345
N5:N6: 1.317
N6:N7: 1.335
N7:C8: 1.324
C8-C9: 1.503
C9-C10: 1.526
C10-F11: 1.395
C10-C2: 1.543
C8:C3: 1.384

angle: value (degrees)
O1-C2-C3: 116.2
O1-C2-C10: 114.0
C3-C2-C10: 101.6
C2-C3-C4: 133.8
C2-C3-C8: 110.5
C4-C3-C8: 115.7
C3-C4-N5: 120.2
C4-N5-N6: 120.7
N5-N6-N7: 122.0
N6-N7-C8: 117.8
N7-C8-C9: 125.6
N7-C8-C3: 123.4
C9-C8-C3: 111.0
C8-C9-C10: 102.2